Enthalpies of homolysis (calculated, isolated molecules, 298.15 K, from a machine-learned potential, ±3 kJ/mol)

**C=COC(C=C[Si](C)(C)C)c1ccccc1**

bond: radicals formed | enthalpy of homolysis (kJ/mol)
C-H: [CH]=COC(C=C[Si](C)(C)C)c1ccccc1 + [H] | 473
C-H: C=COC(C=C[Si](C)(C)C)c1cc[c]cc1 + [H] | 472
C-H: C=COC(C=C[Si](C)(C)C)c1[c]cccc1 + [H] | 471
C-H: C=COC(C=C[Si](C)(C)C)c1c[c]ccc1 + [H] | 471
C-H: C=[C]OC(C=C[Si](C)(C)C)c1ccccc1 + [H] | 459
C-H: C=COC([C]=C[Si](C)(C)C)c1ccccc1 + [H] | 449
C-Si: [CH]=CC(OC=C)c1ccccc1 + C[Si](C)C | 432
C-H: C=COC(C=[C][Si](C)(C)C)c1ccccc1 + [H] | 430
C-H: [CH2][Si](C)(C)C=CC(OC=C)c1ccccc1 + [H] | 425
C-O: [CH]=C + C[Si](C)(C)C=CC([O])c1ccccc1 | 423
C-Si: C=COC(C=C[Si](C)C)c1ccccc1 + [CH3] | 382
C-C: C=CO[CH]C=C[Si](C)(C)C + [c]1ccccc1 | 358
C-C: C=CO[CH]c1ccccc1 + [CH]=C[Si](C)(C)C | 353
C-H: C=CO[C](C=C[Si](C)(C)C)c1ccccc1 + [H] | 333
C-O: C=C[O] + C[Si](C)(C)C=C[CH]c1ccccc1 | 197

**C=COC(C=Cc1ccc(Cl)cc1)C(F)F**

C-F: C=COC([CH]F)C=Cc1ccc(Cl)cc1 + [F] | 506
C-C: [CH]=CC(OC=C)C(F)F + Clc1cc[c]cc1 | 493
C-H: C=COC(C=Cc1c[c]c(Cl)cc1)C(F)F + [H] | 479
C-H: [CH]=COC(C=Cc1ccc(Cl)cc1)C(F)F + [H] | 473
C-H: C=COC(C=Cc1[c]cc(Cl)cc1)C(F)F + [H] | 470
C-H: C=COC([C]=Cc1ccc(Cl)cc1)C(F)F + [H] | 461
C-H: C=[C]OC(C=Cc1ccc(Cl)cc1)C(F)F + [H] | 458
C-H: C=COC(C=[C]c1ccc(Cl)cc1)C(F)F + [H] | 433
C-H: C=COC(C=Cc1ccc(Cl)cc1)[C](F)F + [H] | 427
C-O: [CH]=C + [O]C(C=Cc1ccc(Cl)cc1)C(F)F | 425
C-C: C=CO[CH]C(F)F + [CH]=Cc1ccc(Cl)cc1 | 412
C-Cl: C=COC(C=Cc1cc[c]cc1)C(F)F + [Cl] | 407
C-H: C=CO[C](C=Cc1ccc(Cl)cc1)C(F)F + [H] | 336
C-C: C=CO[CH]C=Cc1ccc(Cl)cc1 + F[CH]F | 299
C-O: C=C[O] + FC(F)[CH]C=Cc1ccc(Cl)cc1 | 191

**C=COC(C=Cc1ccc(Cl)cc1)C1CC1**

C-C: [CH]=CC(OC=C)C1CC1 + Clc1cc[c]cc1 | 493
C-H: C=COC(C=Cc1c[c]c(Cl)cc1)C1CC1 + [H] | 478
C-H: [CH]=COC(C=Cc1ccc(Cl)cc1)C1CC1 + [H] | 472
C-H: C=COC(C=Cc1[c]cc(Cl)cc1)C1CC1 + [H] | 469
C-H: C=[C]OC(C=Cc1ccc(Cl)cc1)C1CC1 + [H] | 457
C-H: C=COC([C]=Cc1ccc(Cl)cc1)C1CC1 + [H] | 457
C-H: C=COC(C=Cc1ccc(Cl)cc1)C1[CH]C1 + [H] | 456
C-H: C=COC(C=Cc1ccc(Cl)cc1)[C]1CC1 + [H] | 450
C-H: C=COC(C=[C]c1ccc(Cl)cc1)C1CC1 + [H] | 431
C-O: [CH]=C + [O]C(C=Cc1ccc(Cl)cc1)C1CC1 | 425
C-Cl: C=COC(C=Cc1cc[c]cc1)C1CC1 + [Cl] | 407
C-C: C=CO[CH]C1CC1 + [CH]=Cc1ccc(Cl)cc1 | 405
C-H: C=CO[C](C=Cc1ccc(Cl)cc1)C1CC1 + [H] | 328
C-C: C=CO[CH]C=Cc1ccc(Cl)cc1 + [CH]1CC1 | 327
C-O: C=C[O] + Clc1ccc(C=C[CH]C2CC2)cc1 | 191